Tautomers (calculated, gas phase, 298.15 K, ±2 kJ/mol)

tautomer A	tautomer B	ΔH (A to B) (kJ/mol)	ΔG (A to B) (kJ/mol)	B at equilibrium (%)
CC(=O)NC1C=C(O)N(N=C(C)O)C1	CC(=O)NC1CC(=O)N(NC(C)=O)C1	-113.8	-117.6	>99
CC(=O)NN1CC(N=C(C)O)CC1=O	CC(=O)NC1CC(=O)N(NC(C)=O)C1	-53.2	-55.0	>99
C=C(O)NC1CC(=O)N(NC(C)=O)C1	CC(=O)NC1CC(=O)N(NC(C)=O)C1	-104.2	-108.1	>99
C=C(O)NN1CC(N=C(C)O)CC1=O	CC(=O)NC1CC(=O)N(NC(C)=O)C1	-154.5	-162.7	>99
CC(=O)NC1C=C(O)N(S)C1	CC(=O)NC1CC(=O)N(S)C1	-81.0	-84.2	>99
CC(O)=NC1C=C(O)N(S)C1	CC(=O)NC1CC(=O)N(S)C1	-147.5	-153.6	>99
CC(O)=NC1CC(=O)N(S)C1	CC(=O)NC1CC(=O)N(S)C1	-48.2	-50.6	>99
C=C(O)NC1C=C(O)N(S)C1	CC(=O)NC1CC(=O)N(S)C1	-185.3	-192.5	>99
CC(O)=NC1C=C(O)N([N+](=O)[O-])C1	CC(=O)NC1CC(=O)N([N+](=O)[O-])C1	-109.7	-113.9	>99
CC(=O)NC1C=C(O)N([N+](=O)[O-])C1	CC(=O)NC1CC(=O)N([N+](=O)[O-])C1	-52.7	-55.4	>99
C=C(O)NC1CC(=O)N([N+](=O)[O-])C1	CC(=O)NC1CC(=O)N([N+](=O)[O-])C1	-102.1	-106.8	>99
CC(O)=NC1CC(=O)N([N+](=O)[O-])C1	CC(=O)NC1CC(=O)N([N+](=O)[O-])C1	-48.7	-50.5	>99
C=C(O)NC1C=C(O)N(c2ccccc2)C1	CC(=O)NC1CC(=O)N(c2ccccc2)C1	-213.1	-215.9	>99
CC(=O)NC1C=C(O)N(c2ccccc2)C1	CC(=O)NC1CC(=O)N(c2ccccc2)C1	-108.7	-107.8	>99
CC(O)=NC1CC(=O)N(c2ccccc2)C1	CC(=O)NC1CC(=O)N(c2ccccc2)C1	-52.7	-53.6	>99
CC(O)=NC1C=C(O)N(c2ccccc2)C1	CC(=O)NC1CC(=O)N(c2ccccc2)C1	-171.3	-171.2	>99
CC(O)=NN1CC(C(C)(C)C)CC1=O	CC(=O)NN1CC(C(C)(C)C)CC1=O	-13.3	-18.0	>99
C=C(O)NN1CC(C(C)(C)C)C=C1O	CC(=O)NN1CC(C(C)(C)C)CC1=O	-186.7	-192.4	>99
CC(O)=NN1CC(C(C)(C)C)C=C1O	CC(=O)NN1CC(C(C)(C)C)CC1=O	-121.0	-125.5	>99
CC(=O)NN1CC(C(C)(C)C)C=C1O	CC(=O)NN1CC(C(C)(C)C)CC1=O	-101.2	-103.6	>99
C=C(O)NN1CC(=C(C)O)CC1=O	CC(=O)NN1CC(C(C)=O)CC1=O	-134.8	-137.9	>99
C=C(O)C1CC(=O)N(NC(C)=O)C1	CC(=O)NN1CC(C(C)=O)CC1=O	-37.5	-43.1	>99
CC(O)=NN1CC(=C(C)O)CC1=O	CC(=O)NN1CC(C(C)=O)CC1=O	-50.2	-56.2	>99
C=C(O)C1C=C(O)N(N=C(C)O)C1	CC(=O)NN1CC(C(C)=O)CC1=O	-163.1	-169.9	>99
CC(=O)NN1CC(C(F)(F)F)C=C1O	CC(=O)NN1CC(C(F)(F)F)CC1=O	-99.9	-101.8	>99
C=C(O)NN1CC(C(F)(F)F)CC1=O	CC(=O)NN1CC(C(F)(F)F)CC1=O	-97.8	-99.5	>99
CC(O)=NN1CC(C(F)(F)F)C=C1O	CC(=O)NN1CC(C(F)(F)F)CC1=O	-116.1	-119.5	>99
C=C(O)NN1CC(C(F)(F)F)C=C1O	CC(=O)NN1CC(C(F)(F)F)CC1=O	-186.8	-190.7	>99
CC(=O)NN1CC(=C(N)O)C=C1O	CC(=O)NN1CC(C(N)=O)CC1=O	-194.8	-194.5	>99
CC(=O)NN1CC(C(=N)O)C=C1O	CC(=O)NN1CC(C(N)=O)CC1=O	-157.4	-159.4	>99
CC(=O)NN1CC(C(N)=O)C=C1O	CC(=O)NN1CC(C(N)=O)CC1=O	-93.9	-97.8	>99
C=C(O)NN1CC(C(N)=O)C=C1O	CC(=O)NN1CC(C(N)=O)CC1=O	-195.4	-198.6	>99
C=C(O)NN1CC(C2CC2)C=C1O	CC(=O)NN1CC(C2CC2)CC1=O	-189.1	-193.6	>99
C=C(O)NN1CC(C2CC2)CC1=O	CC(=O)NN1CC(C2CC2)CC1=O	-98.2	-102.9	>99
CC(=O)NN1CC(C2CC2)C=C1O	CC(=O)NN1CC(C2CC2)CC1=O	-103.7	-105.2	>99
CC(O)=NN1CC(C2CC2)CC1=O	CC(=O)NN1CC(C2CC2)CC1=O	-13.3	-18.4	>99
C=C(O)NN1CC(=CO)CC1=O	CC(=O)NN1CC(C=O)CC1=O	-130.9	-135.7	>99
C=C(O)NN1CC(=CO)C=C1O	CC(=O)NN1CC(C=O)CC1=O	-205.7	-209.2	>99
CC(O)=NN1CC(=CO)CC1=O	CC(=O)NN1CC(C=O)CC1=O	-47.2	-51.4	>99
C=C(O)NN1CC(C=O)CC1=O	CC(=O)NN1CC(C=O)CC1=O	-98.6	-101.3	>99
C=C(O)NN1CC(CO)C=C1O	CC(=O)NN1CC(CO)CC1=O	-194.7	-196.9	>99
CC(=O)NN1CC(CO)C=C1O	CC(=O)NN1CC(CO)CC1=O	-97.9	-101.3	>99
C=C(O)NN1CC(CO)CC1=O	CC(=O)NN1CC(CO)CC1=O	-110.4	-111.6	>99
CC(O)=NN1CC(CO)C=C1O	CC(=O)NN1CC(CO)CC1=O	-126.8	-128.4	>99
CC(=O)NN1CC(Cl)C=C1O	CC(=O)NN1CC(Cl)CC1=O	-90.2	-93.1	>99
CC(O)=NN1CC(Cl)CC1=O	CC(=O)NN1CC(Cl)CC1=O	-15.5	-21.0	>99
CC(O)=NN1CC(Cl)C=C1O	CC(=O)NN1CC(Cl)CC1=O	-111.2	-114.4	>99
C=C(O)NN1CC(Cl)CC1=O	CC(=O)NN1CC(Cl)CC1=O	-98.3	-100.9	>99